Bonds broken and formed (calculated, isolated molecules, 298.15 K, bond dissociation enthalpies in kJ/mol, machine-learned potential, ±2 kJ/mol)

CN=Cc1ccncc1 + ClCl → CN=CCl + Clc1ccncc1
Broken: C-C in CN=Cc1ccncc1 437.5, Cl-Cl in ClCl 242.0
Formed: C-Cl in CN=CCl 362.1, C-Cl in Clc1ccncc1 401.6
ΔH = 679.5 - 763.7 = -84.2 kJ/mol

COC(=O)C=NCCC#N + [H][H] → C + N#CCCN=CC(=O)O
Broken: C-O in COC(=O)C=NCCC#N 372.7, H-H in [H][H] 435.4
Formed: C-H in C 438.0, O-H in N#CCCN=CC(=O)O 470.7
ΔH = 808.1 - 908.7 = -100.6 kJ/mol

COC(=O)CN=CC(C)(C)C + Cl → COC(=O)C(Cl)N=CC(C)(C)C + [H][H]
Broken: C-H in COC(=O)CN=CC(C)(C)C 354.3, Cl-H in Cl 431.1
Formed: C-Cl in COC(=O)C(Cl)N=CC(C)(C)C 288.0, H-H in [H][H] 435.4
ΔH = 785.4 - 723.4 = 62.0 kJ/mol